## Computed conformers (gas phase, atoms numbered as in the SMILES, hydrogens last, from a machine-learned potential, ±0.4 kJ/mol)

### CN(C)[C@](N)(O)Cc1ccco1

conformer: shape | energy above the lowest (kJ/mol)
- 1: C1-N2-C4-N5 60°; N2-C4-N5-H19 53°; N2-C4-O6-H21 81°; N2-C4-C7-C8 -163°; C4-C7-C8-C9 -78° | 0.0
- 2: C1-N2-C4-N5 61°; N2-C4-N5-H19 56°; N2-C4-O6-H21 77°; N2-C4-C7-C8 -59°; C4-C7-C8-C9 30° | 1.0
- 3: C1-N2-C4-N5 58°; N2-C4-N5-H19 56°; N2-C4-O6-H21 76°; N2-C4-C7-C8 -59°; C4-C7-C8-C9 -88° | 1.7
- 4: C1-N2-C4-N5 -178°; N2-C4-N5-H19 -166°; N2-C4-O6-H21 46°; N2-C4-C7-C8 -56°; C4-C7-C8-C9 -73° | 3.6
- 5: C1-N2-C4-N5 171°; N2-C4-N5-H19 -52°; N2-C4-O6-H21 49°; N2-C4-C7-C8 60°; C4-C7-C8-C9 70° | 4.7

### Cc1ccc2nc[nH]c2c1S(=O)(=O)[C@H]1[C@@H](NN)C[C@H]1S(C)(=O)=O

- 1: C9-C10-S11-O12 -20°; C10-S11-C14-C15 152°; C14-C15-N16-N17 168°; C15-N16-N17-H34 -157°; C18-C19-S20-C21 54°; hydrogen bond N8-H···O12 2.28 Å; hydrogen bond N8-H···O23 2.00 Å; hydrogen bond N16-H···O13 2.27 Å | 0.0
- 2: C9-C10-S11-O12 165°; C10-S11-C14-C15 74°; C14-C15-N16-N17 170°; C15-N16-N17-H34 73°; C18-C19-S20-C21 167°; hydrogen bond N16-H···O23 2.03 Å | 2.0
- 3: C9-C10-S11-O12 -13°; C10-S11-C14-C15 160°; C14-C15-N16-N17 -93°; C15-N16-N17-H34 84°; C18-C19-S20-C21 -70°; hydrogen bond N8-H···O12 2.21 Å; hydrogen bond N8-H···O23 2.12 Å; hydrogen bond N16-H···O22 2.23 Å; hydrogen bond N17-H···O13 2.20 Å | 8.8
- 4: C9-C10-S11-O12 -1°; C10-S11-C14-C15 75°; C14-C15-N16-N17 -75°; C15-N16-N17-H34 -82°; C18-C19-S20-C21 59°; hydrogen bond N8-H···O12 2.08 Å | 10.5
- 5: C9-C10-S11-O12 11°; C10-S11-C14-C15 111°; C14-C15-N16-N17 -87°; C15-N16-N17-H34 -146°; C18-C19-S20-C21 -166°; hydrogen bond N8-H···O12 2.05 Å; hydrogen bond N16-H···O22 2.12 Å; hydrogen bond N17-H···O13 2.13 Å | 13.7

### Cc1ccc2nc[nH]c2c1S(=O)(=O)[C@@H]1[C@H](NN)C[C@H]1S(C)(=O)=O

- 1: C9-C10-S11-O12 -135°; C10-S11-C14-C15 -67°; C14-C15-N16-N17 -57°; C15-N16-N17-H34 -148°; C18-C19-S20-C21 -175°; hydrogen bond N8-H···O13 2.06 Å; hydrogen bond N17-H···O13 2.09 Å | 0.0
- 2: C9-C10-S11-O12 -130°; C10-S11-C14-C15 -78°; C14-C15-N16-N17 76°; C15-N16-N17-H34 -37°; C18-C19-S20-C21 -78°; hydrogen bond N8-H···O13 2.08 Å | 4.4
- 3: C9-C10-S11-O12 -130°; C10-S11-C14-C15 -42°; C14-C15-N16-N17 -169°; C15-N16-N17-H34 154°; C18-C19-S20-C21 177°; hydrogen bond N8-H···O13 2.05 Å | 7.0
- 4: C9-C10-S11-O12 15°; C10-S11-C14-C15 178°; C14-C15-N16-N17 179°; C15-N16-N17-H34 -33°; C18-C19-S20-C21 179°; hydrogen bond N8-H···O12 2.06 Å | 7.5
- 5: C9-C10-S11-O12 11°; C10-S11-C14-C15 170°; C14-C15-N16-N17 82°; C15-N16-N17-H34 -85°; C18-C19-S20-C21 -80°; hydrogen bond N8-H···O12 2.04 Å; hydrogen bond N17-H···O13 2.27 Å | 9.1

### C=CC/C(=C/C(=O)OC)C1CC1

- 1: C1-C2-C3-C4 -118°; C2-C3-C4-C5 20°; C4-C5-C6-O7 1°; C5-C6-O8-C9 180°; C3-C4-C10-C11 -21° | 0.0
- 2: C1-C2-C3-C4 -124°; C2-C3-C4-C5 89°; C4-C5-C6-O7 -1°; C5-C6-O8-C9 -180°; C3-C4-C10-C11 17° | 1.9
- 3: C1-C2-C3-C4 -130°; C2-C3-C4-C5 -110°; C4-C5-C6-O7 -2°; C5-C6-O8-C9 180°; C3-C4-C10-C11 12° | 4.0
- 4: C1-C2-C3-C4 22°; C2-C3-C4-C5 -100°; C4-C5-C6-O7 0°; C5-C6-O8-C9 -180°; C3-C4-C10-C11 -72° | 8.2
- 5: C1-C2-C3-C4 116°; C2-C3-C4-C5 112°; C4-C5-C6-O7 13°; C5-C6-O8-C9 -180°; C3-C4-C10-C11 -119° | 11.0